Calculated proton affinities of NCNc1cccc(N)c1 (isolated molecules, 298.15 K, ±2 kJ/mol)

{"ion_formed": "NC[NH2+]c1cccc(N)c1", "atom": "N", "proton_affinity_kj_per_mol": 943.8}
{"ion_formed": "Nc1cccc(NC[NH3+])c1", "atom": "N", "proton_affinity_kj_per_mol": 930.7}
{"ion_formed": "NCNc1cccc([NH3+])c1", "atom": "N", "proton_affinity_kj_per_mol": 908.6}